A distorted molecule: calculated positions (Å) and forces (eV/Å, ±0.009); atoms in the order of the SMILES, hydrogens last

## NC/C=C\[C@H](O)c1ccc(F)cc1

Energy above the relaxed shape: 0.561 eV

25
positions, forces
N -2.967 -2.015 -0.199 -0.015 -0.001 0.007
C -2.514 -1.718 1.175 -0.006 -0.013 -0.003
C -1.038 -1.977 1.295 -0.002 -0.011 0.011
C -0.105 -1.232 0.694 0.004 0.028 -0.014
C -0.428 -0.023 -0.159 -0.023 -0.025 0.023
O -0.925 -0.412 -1.426 0.026 0.015 -0.020
C 0.781 0.857 -0.349 0.039 0.004 -0.066
C 1.416 1.400 0.767 0.090 0.096 0.226
C 2.537 2.209 0.631 1.685 1.462 3.052
C 3.011 2.463 -0.644 0.188 0.156 0.175
F 4.095 3.247 -0.786 -0.006 -0.010 -0.034
C 2.408 1.942 -1.771 -0.033 -0.023 0.017
C 1.285 1.133 -1.616 -0.016 -0.004 -0.011
H -2.804 -2.993 -0.404 -0.004 0.002 -0.005
H -3.965 -1.862 -0.276 0.013 -0.002 -0.005
H -3.052 -2.297 1.928 0.006 0.000 -0.003
H -2.728 -0.665 1.360 -0.005 0.018 0.005
H -0.729 -2.849 1.858 0.000 -0.006 0.004
H 0.937 -1.513 0.778 0.008 -0.005 0.000
H -1.191 0.570 0.363 0.004 0.001 0.005
H -1.695 -0.978 -1.245 -0.015 -0.004 0.010
H 1.032 1.191 1.758 -0.009 -0.011 -0.012
H 3.137 2.725 1.658 -1.937 -1.671 -3.388
H 2.811 2.168 -2.747 0.005 0.002 0.023
H 0.790 0.714 -2.478 0.001 -0.001 -0.003